## Isomers (computed, gas phase, 298.15 K)

### C15H26S2 (±0.3 kcal/mol)

isomer: ΔH relative to the lowest isomer listed (kcal/mol)
C1CCC[C@@H]2C[C@@H]3CSCS[C@@H]3CC[C@@H]2CC1: 2.4
C1CCC[C@@H]2C[C@H]3CSCS[C@@H]3CC[C@@H]2CC1: 1.9
C1CCC[C@@H]2C[C@@H]3CSCS[C@@H]3CC[C@H]2CC1: 1.6
C1CCC[C@@H]2C[C@@H]3CSCS[C@H]3CC[C@@H]2CC1: 0.0

### C8H15NS (±0.2 kcal/mol)

C1CS[C@@H]2CNCC[C@@H]2C1: 2.7
C1CS[C@@H]2CNCC[C@H]2C1: 0.0

### C8H11OP (±0.5 kcal/mol)

c1coc([P@@H]CC2CC2)c1: 28.2
CP(C)[C@@H]1C=CC=CC1=O: 0.0

### C8H15OP (±0.2 kcal/mol)

C=C(CO/C=C/C)P(C)C: 0.2
C=C(CO/C=C\C)P(C)C: 0.0

### C12H13NO (±0.2 kcal/mol)

NC(=O)/C=C(/c1ccccc1)C1CC1: 0.0
NC(=O)/C=C(\c1ccccc1)C1CC1: 0.8

### C10H19F2NO3S (±0.3 kcal/mol)

CC(C)(CN)C(F)(F)[C@@H]1COC[C@H]1S(C)(=O)=O: 0.0
CC(C)(CN)C(F)(F)[C@@H]1COC[C@@H]1S(C)(=O)=O: 7.5

### C15H27N3O3S (±0.9 kcal/mol)

C/C=C(\C1CCCC1)S(=O)(=O)N[C@@]12CCN[C@@H]1CCOCN2: 5.8
CS(=O)(=O)C1(/C=N/[C@@H]2CC[C@H]3[C@@H]2NCN3CCO)CCCC1: 0.0

### C13H25BrClNO2S (±0.3 kcal/mol)

C[C@@H]1C[C@H](Cl)C[C@@H](C(C)(C)CS(C)(=O)=O)[C@@]1(Br)CN: 3.3
C[C@@H]1C[C@@H](Cl)C[C@@H](C(C)(C)CS(C)(=O)=O)[C@]1(Br)CN: 0.0
C[C@@H]1C[C@@H](Cl)C[C@H](C(C)(C)CS(C)(=O)=O)[C@]1(Br)CN: 5.6
C[C@@H]1C[C@@H](Cl)C[C@H](C(C)(C)CS(C)(=O)=O)[C@@]1(Br)CN: 0.6